**Calculated conformers of CC(=O)Oc1ccc2cccc(C(C)C)c2c1 (isolated molecules, atoms numbered as in the SMILES, hydrogens last, machine-learned potential, ±0.004 eV)**

conformer: shape | energy above the lowest (eV)
1: C1-C2-O4-C5 180°; C2-O4-C5-C6 128°; C11-C12-C13-C14 21° | 0.000
2: C1-C2-O4-C5 -179°; C2-O4-C5-C6 65°; C11-C12-C13-C14 -22° | 0.006
3: C1-C2-O4-C5 179°; C2-O4-C5-C6 132°; C11-C12-C13-C14 -115° | 0.083
4: C1-C2-O4-C5 179°; C2-O4-C5-C6 -63°; C11-C12-C13-C14 -115° | 0.090